# Conformers (computed, isolated molecules, atoms numbered as in the SMILES, hydrogens last, from a machine-learned potential, ±0.1 kcal/mol)

## C[C@@H]([C@H]1CCCNC1)[C@@H]1NCOC[C@H](C#N)[C@@H]1C(F)(F)F

conformer: shape | energy above the lowest (kcal/mol)
1: C1-C2-C3-C4 -75°; C1-C2-C9-N10 165°; C14-C17-C18-F19 -36°; C2 on C3 equatorial | 0.00
2: C1-C2-C3-C4 75°; C1-C2-C9-N10 170°; C14-C17-C18-F19 73°; C2 on C3 equatorial | 0.16
3: C1-C2-C3-C4 158°; C1-C2-C9-N10 155°; C14-C17-C18-F19 87°; C2 on C3 equatorial | 2.67
4: C1-C2-C3-C4 -176°; C1-C2-C9-N10 48°; C14-C17-C18-F19 -159°; C2 on C3 equatorial | 4.69
5: C1-C2-C3-C4 -56°; C1-C2-C9-N10 -175°; C14-C17-C18-F19 156° | 5.02

## COC(=O)[C@@H]1CC[C@@H]2C[C@H](F)C[C@@H]2C1

1: C1-O2-C3-O4 1°; O2-C3-C5-C6 -167°; C3 on C5 equatorial; C9 on C8 axial; C12 on C13 equatorial | 0.00
2: C1-O2-C3-O4 -1°; O2-C3-C5-C6 51°; C3 on C5 equatorial; C9 on C8 axial; C12 on C13 equatorial | 0.56
3: C1-O2-C3-O4 2°; O2-C3-C5-C6 -162° | 2.67
4: C1-O2-C3-O4 -1°; O2-C3-C5-C6 -67° | 3.27

## COC(=O)[C@@H]1CC[C@H]2C[C@@H](F)C[C@@H]2C1

1: C1-O2-C3-O4 -1°; O2-C3-C5-C6 -77°; C3 on C5 equatorial; C9 on C8 equatorial; C12 on C13 equatorial | 0.00
2: C1-O2-C3-O4 2°; O2-C3-C5-C6 -155°; C3 on C5 equatorial; C9 on C8 equatorial; C12 on C13 equatorial | 0.02
3: C1-O2-C3-O4 0°; O2-C3-C5-C6 65°; C3 on C5 equatorial; C9 on C8 equatorial; C12 on C13 equatorial | 0.72

## COC(=O)[C@@H]1CC[C@H]2C[C@@H](F)C[C@H]2C1

1: C1-O2-C3-O4 1°; O2-C3-C5-C6 -162°; C3 on C5 equatorial; C9 on C8 equatorial; C12 on C13 axial | 0.00
2: C1-O2-C3-O4 0°; O2-C3-C5-C6 -49°; C3 on C5 axial; C9 on C8 axial; C12 on C13 equatorial | 0.29
3: C1-O2-C3-O4 0°; O2-C3-C5-C6 172°; C3 on C5 axial; C9 on C8 axial; C12 on C13 equatorial | 0.38
4: C1-O2-C3-O4 2°; O2-C3-C5-C6 -154° | 2.34
5: C1-O2-C3-O4 -1°; O2-C3-C5-C6 -67° | 2.63